# Calculated conformers (isolated molecules, atoms numbered as in the SMILES, hydrogens last, ±0.4 kJ/mol)

## C=C[C@@H](OC/C=C/N)[N+](=O)[O-]

conformer,shape,ΔE (kJ/mol)
1,C1-C2-C3-O4 137°; C2-C3-O4-C5 -177°; C3-O4-C5-C6 60°; O4-C5-C6-C7 -112°; C6-C7-N8-H20 -154°,0.0
2,C1-C2-C3-O4 137°; C2-C3-O4-C5 -176°; C3-O4-C5-C6 63°; O4-C5-C6-C7 -109°; C6-C7-N8-H20 19°,0.1
3,C1-C2-C3-O4 136°; C2-C3-O4-C5 -163°; C3-O4-C5-C6 -66°; O4-C5-C6-C7 109°; C6-C7-N8-H20 20°,0.6
4,C1-C2-C3-O4 3°; C2-C3-O4-C5 -168°; C3-O4-C5-C6 175°; O4-C5-C6-C7 110°; C6-C7-N8-H20 19°,3.3
5,C1-C2-C3-O4 6°; C2-C3-O4-C5 -170°; C3-O4-C5-C6 55°; O4-C5-C6-C7 94°; C6-C7-N8-H20 19°,7.4

## C=C[C@@H](OC/C=C\N)[N+](=O)[O-]

conformer,shape,ΔE (kJ/mol)
1,C1-C2-C3-O4 6°; C2-C3-O4-C5 -164°; C3-O4-C5-C6 -175°; O4-C5-C6-C7 72°; C6-C7-N8-H20 -24°; hydrogen bond N8-H···O11 2.14 Å,0.0
2,C1-C2-C3-O4 -2°; C2-C3-O4-C5 -167°; C3-O4-C5-C6 59°; O4-C5-C6-C7 51°; C6-C7-N8-H20 -24°; hydrogen bond N8-H···O4 2.24 Å,5.8
3,C1-C2-C3-O4 132°; C2-C3-O4-C5 -161°; C3-O4-C5-C6 67°; O4-C5-C6-C7 -99°; C6-C7-N8-H20 -155°; hydrogen bond N8-H···O10 2.16 Å,7.5
4,C1-C2-C3-O4 4°; C2-C3-O4-C5 -172°; C3-O4-C5-C6 66°; O4-C5-C6-C7 -107°; C6-C7-N8-H20 27°,7.9
5,C1-C2-C3-O4 135°; C2-C3-O4-C5 -168°; C3-O4-C5-C6 48°; O4-C5-C6-C7 -98°; C6-C7-N8-H20 -160°,8.7

## C=C[C@@H](OC/C=C\N)c1ccc(C#N)cc1

conformer,shape,ΔE (kJ/mol)
1,C1-C2-C3-O4 120°; C2-C3-O4-C5 -69°; C3-O4-C5-C6 -62°; O4-C5-C6-C7 -46°; C6-C7-N8-H25 23°; hydrogen bond N8-H···O4 2.17 Å,0.0
2,C1-C2-C3-O4 -131°; C2-C3-O4-C5 -164°; C3-O4-C5-C6 68°; O4-C5-C6-C7 -105°; C6-C7-N8-H25 -152°,3.4
3,C1-C2-C3-O4 -133°; C2-C3-O4-C5 -160°; C3-O4-C5-C6 -172°; O4-C5-C6-C7 85°; C6-C7-N8-H25 -160°,9.2
4,C1-C2-C3-O4 8°; C2-C3-O4-C5 -165°; C3-O4-C5-C6 -175°; O4-C5-C6-C7 7°; C6-C7-N8-H25 17°; hydrogen bond N8-H···O4 2.08 Å,10.6
5,C1-C2-C3-O4 -10°; C2-C3-O4-C5 -80°; C3-O4-C5-C6 171°; O4-C5-C6-C7 -24°; C6-C7-N8-H25 154°; hydrogen bond N8-H···O4 2.06 Å,11.6

## C=C[C@@H](OC/C=C\N)c1ccc(N)cc1

conformer,shape,ΔE (kJ/mol)
1,C1-C2-C3-O4 -5°; C2-C3-O4-C5 -177°; C3-O4-C5-C6 63°; O4-C5-C6-C7 35°; C6-C7-N8-H24 154°; hydrogen bond N8-H···O4 2.18 Å,0.0
2,C1-C2-C3-O4 119°; C2-C3-O4-C5 -71°; C3-O4-C5-C6 -66°; O4-C5-C6-C7 -42°; C6-C7-N8-H24 23°; hydrogen bond N8-H···O4 2.12 Å,0.2
3,C1-C2-C3-O4 -8°; C2-C3-O4-C5 -86°; C3-O4-C5-C6 -70°; O4-C5-C6-C7 -45°; C6-C7-N8-H24 159°; hydrogen bond N8-H···O4 2.13 Å,1.2
4,C1-C2-C3-O4 119°; C2-C3-O4-C5 -68°; C3-O4-C5-C6 -65°; O4-C5-C6-C7 -32°; C6-C7-N8-H24 -14°; hydrogen bond N8-H···O4 2.17 Å,2.8
5,C1-C2-C3-O4 4°; C2-C3-O4-C5 -170°; C3-O4-C5-C6 -174°; O4-C5-C6-C7 29°; C6-C7-N8-H24 -154°; hydrogen bond N8-H···O4 2.05 Å,5.2

## C=C[C@@H](OC/C=C/N)c1ccc(OC)cc1

conformer,shape,ΔE (kJ/mol)
1,C1-C2-C3-O4 -133°; C2-C3-O4-C5 -166°; C3-O4-C5-C6 -174°; O4-C5-C6-C7 -113°; C6-C7-N8-H25 148°,0.0
2,C1-C2-C3-O4 126°; C2-C3-O4-C5 -167°; C3-O4-C5-C6 -177°; O4-C5-C6-C7 114°; C6-C7-N8-H25 -18°,0.7
3,C1-C2-C3-O4 121°; C2-C3-O4-C5 -73°; C3-O4-C5-C6 175°; O4-C5-C6-C7 115°; C6-C7-N8-H25 150°,0.7
4,C1-C2-C3-O4 0°; C2-C3-O4-C5 -165°; C3-O4-C5-C6 80°; O4-C5-C6-C7 11°; C6-C7-N8-H25 -20°,1.5
5,C1-C2-C3-O4 125°; C2-C3-O4-C5 -167°; C3-O4-C5-C6 -172°; O4-C5-C6-C7 -111°; C6-C7-N8-H25 18°,2.2

## C=C[C@@H](OC/C=C\N)c1ccc(OC)cc1

conformer,shape,ΔE (kJ/mol)
1,C1-C2-C3-O4 120°; C2-C3-O4-C5 -171°; C3-O4-C5-C6 64°; O4-C5-C6-C7 43°; C6-C7-N8-H25 -159°; hydrogen bond N8-H···O4 2.13 Å,0.0
2,C1-C2-C3-O4 119°; C2-C3-O4-C5 -72°; C3-O4-C5-C6 -66°; O4-C5-C6-C7 -42°; C6-C7-N8-H25 158°; hydrogen bond N8-H···O4 2.13 Å,0.2
3,C1-C2-C3-O4 -1°; C2-C3-O4-C5 -174°; C3-O4-C5-C6 64°; O4-C5-C6-C7 -116°; C6-C7-N8-H25 26°,2.1
4,C1-C2-C3-O4 122°; C2-C3-O4-C5 -170°; C3-O4-C5-C6 177°; O4-C5-C6-C7 -53°; C6-C7-N8-H25 29°; hydrogen bond N8-H···O4 2.17 Å,4.1
5,C1-C2-C3-O4 -128°; C2-C3-O4-C5 -166°; C3-O4-C5-C6 -171°; O4-C5-C6-C7 24°; C6-C7-N8-H25 -154°; hydrogen bond N8-H···O4 2.05 Å,4.4